Calculated geometry (isolated molecules, Å, at the energy minimum)

20
C8H11N
C -0.220 -2.253 -0.035
H 1.965 0.494 -2.904
C -0.068 0.685 2.220
H -1.309 -0.385 -1.467
H -0.264 4.072 0.769
H 0.790 -2.303 -0.453
C -0.689 0.060 -0.688
C -0.161 1.967 1.617
H -0.283 -2.928 0.815
H -1.208 0.934 -0.300
C 0.640 0.453 -1.264
H -0.070 -1.385 2.310
C -0.210 3.092 1.173
H -0.923 -2.588 -0.796
H 0.327 -0.305 -3.204
C 1.000 0.198 -2.521
N -0.574 -0.912 0.388
H 1.321 0.961 -0.591
C -0.218 -0.537 1.653
H 0.155 0.680 3.277

Structure: C#C/C=C\N(C)CC=C

20
C8H11F
C 0.082 1.605 0.699
H 0.378 2.476 1.264
C -0.267 -1.344 -0.312
H 0.238 1.604 -0.370
C -0.779 0.570 2.780
F -0.458 1.780 3.363
H 2.103 -0.327 -2.656
C 1.102 -1.038 -0.831
H -1.838 0.381 2.962
H 0.169 0.518 -3.824
H -0.929 0.020 -2.421
C 0.064 0.068 -2.848
H 1.631 -0.387 -0.132
C -0.496 0.566 1.307
H 1.673 -1.968 -0.884
H -0.198 -0.204 3.284
H -0.749 -2.219 -0.731
C -0.942 -0.656 0.619
C 1.125 -0.402 -2.195
H -1.908 -1.044 0.927

Structure: C=CC/C=C\C(=C)CF

28
C9H17NO
H -0.587 -0.801 -0.923
H -1.241 2.839 -1.357
H -1.045 1.638 0.823
H 1.635 -0.753 2.234
O 1.555 -1.020 -1.909
H 3.242 1.136 -0.349
C 1.454 -1.199 1.256
H 0.258 -2.823 0.489
H 1.253 0.898 0.683
C -0.470 -0.251 0.017
H 2.365 -1.716 0.956
H 0.203 -2.701 2.249
C -0.702 1.895 -1.278
H 3.587 0.407 -1.879
C -1.219 1.073 -0.101
H -3.138 0.336 0.621
H -0.842 1.346 -2.211
C 1.048 -0.084 0.249
H -1.871 -1.668 0.938
C -2.720 0.845 -0.246
N 2.958 0.553 -1.111
C -0.931 -1.164 1.157
H -1.069 -0.577 2.072
C 0.239 -2.124 1.326
H -3.245 1.793 -0.366
H 0.360 2.124 -1.185
H -2.925 0.235 -1.128
C 1.848 -0.234 -1.028

Structure: CC(C)[C@@H]1CCC[C@H]1C(N)=O

19
C5H9N3O2
H 1.587 -0.608 1.393
C 0.085 0.492 0.380
C 0.589 2.342 -1.025
N 0.952 1.150 -0.273
C -1.387 0.855 0.494
H 1.252 2.406 -1.884
H 0.763 3.214 -0.396
H -1.906 -1.147 0.330
H -3.215 -0.004 0.533
H 1.487 -2.873 -1.321
N 1.566 -2.220 -0.561
O -0.601 -2.556 -0.011
C 0.442 -1.935 0.134
O -1.744 2.013 0.616
C 0.555 -0.763 1.089
H 2.315 -1.552 -0.579
H -0.059 -0.979 1.960
H -0.450 2.365 -1.348
N -2.232 -0.198 0.469

Structure: C/N=C(/CC(N)=O)C(N)=O